Enthalpies of isomers (computed, gas phase, 298.15 K, from a machine-learned potential, ±0.011 eV)

**C3H3ClF3NO**

isomer: relative enthalpy (eV)
FC(F)(F)O[C@H]1N[C@@H]1Cl: 0.000
FC(F)(F)O[C@H]1N[C@H]1Cl: 0.096

**C16H20BrNO4S**

CS(=O)(=O)[C@H]1C[C@H]2CC[C@H](OC(=O)c3ccccn3)[C@@H]2[C@@H](Br)C1: 0.000
CS(=O)(=O)[C@H]1C[C@H]2CC[C@@H](OC(=O)c3ccccn3)[C@H]2[C@H](Br)C1: 0.009
CS(=O)(=O)[C@H]1C[C@H]2CC[C@H](OC(=O)c3ccccn3)[C@H]2[C@H](Br)C1: 0.077
CS(=O)(=O)[C@H]1C[C@H]2CC[C@H](OC(=O)c3ccccn3)[C@H]2[C@@H](Br)C1: 0.136